Computed geometry (gas phase, Å, at the energy minimum):

CP(C)[C@@H]1C[C@@H]2NCC[C@@H]2[C@@H]1/C=N\O, C10H19N2OP

33
CP(C)[C@@H]1C[C@@H]2NCC[C@@H]2[C@@H]1/C=N\O C10H19N2OP
H -3.511 0.709 2.193
H -2.450 1.988 2.812
H -2.869 2.102 0.344
C 0.183 -0.412 -0.953
C -1.459 0.055 2.448
H 2.843 0.065 3.201
C -1.105 -0.531 1.070
P 1.661 0.155 -1.903
C 0.356 -0.382 0.578
H -2.883 -0.230 -0.162
H 3.723 -1.114 -2.063
H -1.360 -1.589 1.006
H 2.007 -0.341 -4.253
H 0.847 -1.486 -3.550
N 1.856 1.037 1.960
H -0.581 0.495 2.919
C 2.829 -1.188 -1.445
H -0.027 -1.450 -1.235
C 1.164 -0.441 -3.569
C 0.988 0.898 1.033
N -2.148 1.537 0.774
H 0.967 -1.210 0.929
H 2.384 -2.176 -1.581
H 0.701 1.833 0.570
C -1.075 0.439 -1.208
H 0.349 0.172 -3.952
H -0.810 1.492 -1.326
C -1.935 0.282 0.055
C -2.501 1.137 2.135
O 2.177 -0.199 2.564
H 3.129 -1.071 -0.404
H -1.594 0.124 -2.113
H -1.855 -0.699 3.125

Rotational constants (GHz): 0.879, 0.483, 0.352

CP(C)[C@@H]1C[C@@H]2NCC[C@H]2[C@@H]1/C=N/O, C10H19N2OP

33
CP(C)[C@@H]1C[C@@H]2NCC[C@H]2[C@@H]1/C=N/O C10H19N2OP
H 0.732 -2.895 1.511
H 0.030 -0.357 1.815
C 1.635 -1.041 -0.271
H -0.288 -1.492 -0.990
H 2.341 0.975 -0.816
H -0.167 4.019 -2.026
P -0.840 1.952 -0.964
C 0.315 0.931 0.064
O -3.803 -0.303 1.846
C 0.212 -1.473 -0.014
H -2.423 -0.296 -0.052
N 2.154 -2.146 -1.057
N -2.405 -0.307 2.000
H 2.139 -0.952 0.707
C -0.345 -0.309 0.791
H -4.111 -0.328 2.754
C 0.406 -2.897 0.469
H 2.284 -3.965 0.088
H 0.969 3.602 -0.729
H 1.039 2.763 -2.294
H 3.162 -2.196 -1.028
C -1.832 -0.299 0.862
C -1.649 2.970 0.337
H -2.347 2.368 0.916
H -0.914 3.411 1.012
C 1.449 0.350 -0.840
H -0.477 -3.528 0.390
H 1.161 -4.004 -1.266
H 0.744 1.588 0.826
C 0.374 3.201 -1.552
H 1.119 0.264 -1.879
H -2.211 3.770 -0.144
C 1.550 -3.377 -0.465

Rotational constants (GHz): 0.719, 0.482, 0.306

CP(C)[C@@H]1C[C@H]2SCN[C@@H]12, C7H14NPS

24
CP(C)[C@@H]1C[C@H]2SCN[C@@H]12 C7H14NPS
C -0.278 -0.164 -0.125
P -0.569 -1.456 1.142
C 1.383 2.097 -1.225
C -2.293 -1.022 1.604
H -0.025 0.328 2.744
H 1.679 -1.101 -0.593
H -1.281 -1.411 -1.653
C 1.123 -0.185 -0.787
H -1.730 0.304 -1.785
N 1.958 0.967 -0.534
C 0.429 -0.143 -2.196
H 0.743 -0.879 -2.931
H -2.391 0.037 1.852
H 2.121 2.877 -1.394
S 0.756 1.501 -2.856
H 0.553 2.506 -0.655
H -2.601 -1.617 2.463
H 2.882 0.790 -0.906
C -0.935 -0.385 -1.513
H 0.210 -1.291 3.439
H 1.395 -0.637 2.306
C 0.332 -0.684 2.543
H -0.500 0.824 0.285
H -2.962 -1.257 0.777

Rotational constants (GHz): 2.073, 0.596, 0.522

CP(C)[C@@H]1CC[C@@H](B(O)O)CC[C@@H](CN)C1, C11H25BNO2P

41
CP(C)[C@@H]1CC[C@@H](B(O)O)CC[C@@H](CN)C1 C11H25BNO2P
H -0.255 2.783 0.173
C -3.332 -0.516 -2.066
C 2.043 0.425 1.207
N 3.025 -2.649 -0.281
H 3.308 -2.144 -1.111
H -4.357 -0.665 -2.406
H -1.877 1.519 -0.643
O 3.517 2.951 0.957
H -0.965 -2.502 0.398
C 0.878 -1.486 -0.049
H -3.033 0.508 -2.292
H -0.543 0.720 -1.419
H -4.092 0.563 1.472
H 1.225 -0.815 -0.842
H -5.229 0.422 0.135
H 1.620 1.186 -0.759
H -0.830 -1.946 -1.255
C 1.572 -2.822 -0.278
C 1.456 1.503 0.281
H 3.053 0.176 0.863
H 1.316 -3.497 0.542
C 1.258 -0.880 1.309
H 3.819 2.123 1.332
H 1.187 -3.275 -1.200
H -2.697 -1.204 -2.624
H 3.489 -3.547 -0.320
P -3.252 -0.905 -0.270
H 0.358 -0.706 1.900
C -1.496 -0.441 0.140
H -0.344 1.634 1.482
H -1.525 -0.343 1.231
H 1.863 -1.596 1.866
C -4.176 0.542 0.385
B 2.278 2.853 0.384
C -1.007 0.892 -0.443
O 1.760 3.993 -0.157
C -0.632 -1.659 -0.216
H 2.365 4.731 -0.060
C -0.060 1.742 0.430
H 2.144 0.836 2.217
H -3.831 1.496 -0.016

Rotational constants (GHz): 0.528, 0.291, 0.207

CP(C)[C@@H]1CC[C@H](B(O)O)CC[C@H](CN)C1, C11H25BNO2P

41
CP(C)[C@@H]1CC[C@H](B(O)O)CC[C@H](CN)C1 C11H25BNO2P
H -2.104 2.934 -1.845
H 1.020 3.720 1.089
C 0.877 0.545 0.619
H 0.776 0.698 3.529
C -0.803 1.652 -2.765
H -1.450 0.617 -1.019
C 0.579 1.255 -0.707
H -0.587 3.514 -1.928
C -0.891 -1.919 0.046
H -0.514 -0.728 -3.227
C 0.491 -2.012 0.712
H 1.906 -0.952 -0.545
C 1.831 0.749 3.251
N -1.283 2.986 -2.434
O -2.154 -3.176 1.923
H 2.366 1.316 4.012
H -0.050 0.486 1.205
H -1.791 -2.463 2.448
H 1.491 3.610 2.778
C -0.192 -0.702 -2.182
C 1.039 3.059 1.953
O -2.320 -4.090 -0.169
C 1.472 -0.865 0.449
H -1.357 -0.986 0.388
H 0.968 -2.953 0.424
H 0.888 -0.833 -2.214
H -1.545 1.191 -3.420
H 1.506 1.297 -1.291
B -1.813 -3.090 0.605
H -0.395 -2.811 -1.855
C -0.524 0.684 -1.603
P 2.063 1.568 1.619
H 2.313 -1.004 1.134
H 0.347 -2.074 1.796
H 0.311 2.289 -0.479
H -2.071 -4.003 -1.089
H 2.245 -0.258 3.239
C -0.866 -1.892 -1.485
H 0.108 1.761 -3.359
H -1.905 -1.917 -1.831
H 0.015 2.796 2.228

Rotational constants (GHz): 0.488, 0.320, 0.221

CP(C)[C@@H]1CC[C@@H](C(=O)Nc2ccccc2OC(F)(F)F)C1, C15H19F3NO2P

41
CP(C)[C@@H]1CC[C@@H](C(=O)Nc2ccccc2OC(F)(F)F)C1 C15H19F3NO2P
F -2.790 1.976 -0.256
H 0.878 -3.034 2.203
C -1.415 4.439 2.005
C 0.776 -2.357 -1.077
H 1.867 2.451 1.484
C 0.573 0.022 1.198
H -0.607 -0.647 -0.956
F -4.447 1.578 1.062
H -0.174 6.185 2.076
H 0.415 -4.126 0.094
H 2.134 -3.784 -0.100
F -3.902 3.604 0.586
H -0.768 -1.177 -3.487
C -1.428 3.068 1.843
O 1.731 0.318 0.974
H 2.709 -2.941 -3.155
C -0.200 5.112 1.959
C -0.388 -1.588 -0.451
C 0.028 -1.384 1.033
H 0.066 -2.044 -4.772
P 0.314 -3.193 -2.650
H 2.319 -4.570 -2.563
H 1.921 4.907 1.735
H -1.316 0.580 1.702
C 0.957 3.009 1.626
H 1.915 -4.121 -4.217
H -0.838 -1.508 1.685
C 0.144 -1.719 -3.735
C -0.259 2.322 1.664
N -0.386 0.936 1.558
H 2.058 -1.958 1.454
C 0.972 4.391 1.767
O -2.636 2.354 1.935
H -2.347 4.962 2.161
H -1.290 -2.203 -0.490
C 1.978 -3.751 -3.194
H 0.997 -1.045 -3.639
H 1.609 -1.668 -1.255
C 1.101 -2.457 1.308
C 1.157 -3.325 0.045
C -3.428 2.388 0.840

Rotational constants (GHz): 0.412, 0.128, 0.113